## Electron affinities of radicals, computed (gas phase, 298.15 K, from a machine-learned potential, ±0.02 eV)

{"radical": "CC(=O)[CH]C=C=Cc1ccco1", "anion": "CC(=O)[CH-]C=C=Cc1ccco1", "electron_affinity_ev": 2.081}
{"radical": "[CH2]C(=O)C=C=Cc1ccco1", "anion": "[CH2-]C(=O)C=C=Cc1ccco1", "electron_affinity_ev": 2.086}
{"radical": "[CH2]C(=O)CC=C=Cc1ccco1", "anion": "[CH2-]C(=O)CC=C=Cc1ccco1", "electron_affinity_ev": 2.132}
{"radical": "[CH2]C(=O)NC=C=CC(N)=O", "anion": "[CH2-]C(=O)NC=C=CC(N)=O", "electron_affinity_ev": 2.355}
{"radical": "CC(=O)[N]C=C=CC(N)=O", "anion": "CC(=O)[N-]C=C=CC(N)=O", "electron_affinity_ev": 3.023}
{"radical": "CC(=O)NC=C=CC([NH])=O", "anion": "CC(=O)NC=C=CC([NH-])=O", "electron_affinity_ev": 3.176}